Conformers of OC[C@H]1NCC[C@@]1(/C=N/c1ccc(Cl)[nH]1)C(F)(F)F (calculated, isolated molecules, atoms numbered as in the SMILES, hydrogens last, machine-learned potential, ±0.1 kcal/mol)

| conformer | shape | energy above the lowest (kcal/mol) |
| --- | --- | --- |
| 1 | H20-O1-C2-C3 -43°; O1-C2-C3-N4 56°; C6-C7-C8-N9 -21°; C8-N9-C10-C11 15°; C6-C7-C16-F17 172°; hydrogen bond O1-H···N4 2.19 Å | 0.00 |
| 2 | H20-O1-C2-C3 -42°; O1-C2-C3-N4 62°; C6-C7-C8-N9 -32°; C8-N9-C10-C11 6°; C6-C7-C16-F17 179° | 2.09 |
| 3 | H20-O1-C2-C3 -41°; O1-C2-C3-N4 61°; C6-C7-C8-N9 -102°; C8-N9-C10-C11 3°; C6-C7-C16-F17 -178° | 2.11 |
| 4 | H20-O1-C2-C3 -43°; O1-C2-C3-N4 62°; C6-C7-C8-N9 -11°; C8-N9-C10-C11 15°; C6-C7-C16-F17 60° | 2.18 |
| 5 | H20-O1-C2-C3 -173°; O1-C2-C3-N4 65°; C6-C7-C8-N9 -117°; C8-N9-C10-C11 10°; C6-C7-C16-F17 -59° | 3.54 |